# Effects of one substituent, calculated (gas phase, 298.15 K, ±1.9 kJ/mol)

## Bond dissociation enthalpy

| substituent | molecule | product | bond dissociation enthalpy (kJ/mol) |
| --- | --- | --- | --- |
| carbamoyl | COCCCCCC(N)=O | COCCCC[CH]C(N)=O + [H] | 394.5 |
| hydroxymethyl | COCCCCCCO | COCCCC[CH]CO + [H] | 409.6 |
| methylsulfonyl | COCCCCCS(C)(=O)=O | COCCCC[CH]S(C)(=O)=O + [H] | 415.4 |
| acetyl | COCCCCCC(C)=O | COCCCC[CH]C(C)=O + [H] | 380.4 |
| methoxy | COCCCCCOC | CO[CH]CCCCOC + [H] | 398.4 |
| dimethylamino | COCCCCCN(C)C | COCCCC[CH]N(C)C + [H] | 386.2 |
| aminomethyl | COCCCCCCN | COCCCC[CH]CN + [H] | 415.3 |
| methoxycarbonyl | COCCCCCC(=O)OC | COCCCC[CH]C(=O)OC + [H] | 391.1 |
| nitro | COCCCCC[N+](=O)[O-] | COCCCC[CH][N+](=O)[O-] + [H] | 405.3 |
| acetamido | COCCCCCNC(C)=O | COCCCC[CH]NC(C)=O + [H] | 393.0 |
| mercapto | COCCCCCS | COCCCC[CH]S + [H] | 393.3 |
| fluoro | COCCCCCF | COCCCC[CH]F + [H] | 416.3 |

## Proton affinity

| substituent | molecule | product | proton affinity (kJ/mol) |
| --- | --- | --- | --- |
| methyl | CC(N)CCl | CC([NH3+])CCl | 907.3 |
| 2-hydroxyethyl | NC(CCl)CCO | [NH3+]C(CCl)CCO | 943.6 |
| 4-cyanophenyl | N#Cc1ccc(C(N)CCl)cc1 | N#Cc1ccc(C([NH3+])CCl)cc1 | 882.7 |
| methoxymethyl | COCC(N)CCl | COCC([NH3+])CCl | 928.7 |
| isopropyl | CC(C)C(N)CCl | CC(C)C([NH3+])CCl | 920.1 |
| propargyl | C#CCC(N)CCl | C#CCC([NH3+])CCl | 912.4 |
| carboxymethyl | NC(CCl)CC(=O)O | [NH3+]C(CCl)CC(=O)O | 926.9 |
| dimethylamino | CN(C)C(N)CCl | CN(C)C([NH3+])CCl | 916.9 |
| H | NCCCl | [NH3+]CCCl | 895.6 |
| hydroxy | NC(O)CCl | [NH3+]C(O)CCl | 879.5 |
| allyl | C=CCC(N)CCl | C=CCC([NH3+])CCl | 920.9 |
| amino | NC(N)CCl | NC([NH3+])CCl | 910.4 |

| substituent | molecule | product | proton affinity (kJ/mol) |
| --- | --- | --- | --- |
| cyano | N#Cc1cc(Br)no1 | N#Cc1cc(Br)[nH+]o1 | 783.9 |
| acetyl | CC(=O)c1cc(Br)no1 | CC(=O)c1cc(Br)[nH+]o1 | 824.0 |
| isopropyl | CC(C)c1cc(Br)no1 | CC(C)c1cc(Br)[nH+]o1 | 867.0 |
| H | Brc1ccon1 | Brc1cco[nH+]1 | 833.7 |
| carboxy | O=C(O)c1cc(Br)no1 | O=C(O)c1cc(Br)[nH+]o1 | 818.3 |
| carbamoyl | NC(=O)c1cc(Br)no1 | NC(=O)c1cc(Br)[nH+]o1 | 821.9 |
| ethyl | CCc1cc(Br)no1 | CCc1cc(Br)[nH+]o1 | 863.0 |
| hydroxymethyl | OCc1cc(Br)no1 | OCc1cc(Br)[nH+]o1 | 857.4 |
| propynyl | CC#Cc1cc(Br)no1 | CC#Cc1cc(Br)[nH+]o1 | 861.1 |
| silyl | [SiH3]c1cc(Br)no1 | [SiH3]c1cc(Br)[nH+]o1 | 850.5 |
| ethynyl | C#Cc1cc(Br)no1 | C#Cc1cc(Br)[nH+]o1 | 838.8 |
| acetamido | CC(=O)Nc1cc(Br)no1 | CC(=O)Nc1cc(Br)[nH+]o1 | 870.3 |